Calculated geometry and vibrations (isolated molecules, Å, at the energy minimum)

O=CCNS(=O)(=O)c1cccc([N+](=O)[O-])c1, C8H8N2O5S

24
C8H8N2O5S
O 0.870 0.992 -2.172
C 1.438 1.648 -1.335
C 2.433 1.060 -0.363
N 2.553 -0.379 -0.479
S 1.751 -1.322 0.592
O 2.004 -2.663 0.190
O 2.072 -0.826 1.889
C 0.033 -0.997 0.328
C -0.658 -1.709 -0.649
C -1.990 -1.408 -0.900
C -2.629 -0.400 -0.186
C -1.911 0.285 0.780
N -2.578 1.356 1.534
O -1.894 2.006 2.311
O -3.769 1.532 1.331
C -0.584 0.005 1.064
H 1.279 2.736 -1.253
H 3.400 1.534 -0.551
H 2.161 1.326 0.659
H 2.425 -0.720 -1.424
H -0.152 -2.494 -1.192
H -2.534 -1.958 -1.654
H -3.661 -0.144 -0.363
H -0.062 0.538 1.844

Frequencies (harmonic, cm-1): 23, 39, 50, 59, 111, 129, 161, 176, 223, 242, 257, 297, 342, 368, 415, 430, 456, 490, 539, 556, 577, 630, 673, 687, 710, 727, 749, 779, 828, 888, 895, 918, 943, 963, 1014, 1016, 1093, 1097, 1109, 1156, 1158, 1183, 1213, 1252, 1299, 1342, 1352, 1386, 1404, 1412, 1460, 1464, 1485, 1504, 1593, 1630, 1658, 1783, 2964, 3040, 3097, 3205, 3218, 3234, 3236, 3544
Zero-point energy: 105.7 kcal/mol
Entropy at 298.15 K (vibrations below 60 cm^-1 counted as 60): 508.9 J/(mol K)
Rotational constants (GHz): 0.757, 0.341, 0.327

FC(F)c1nccc([SiH3])n1, C5H6F2N2Si

16
C5H6F2N2Si
F 0.507 -0.017 -3.500
C 1.283 -0.047 -2.392
F 2.203 -1.023 -2.568
C 0.437 -0.349 -1.179
N -0.246 -1.493 -1.199
C -0.988 -1.734 -0.122
C -1.045 -0.852 0.952
C -0.291 0.313 0.876
Si -0.234 1.621 2.228
N 0.464 0.564 -0.217
H 1.793 0.908 -2.290
H -1.551 -2.658 -0.121
H -1.656 -1.069 1.816
H 1.152 1.768 2.698
H -1.103 1.170 3.332
H -0.725 2.898 1.685

Frequencies (harmonic, cm-1): 28, 85, 124, 131, 146, 236, 308, 347, 405, 417, 563, 576, 656, 682, 714, 771, 831, 874, 900, 936, 958, 962, 1006, 1013, 1116, 1122, 1149, 1184, 1220, 1312, 1354, 1391, 1455, 1477, 1586, 1614, 2260, 2277, 2281, 3131, 3178, 3205
Zero-point energy: 65.7 kcal/mol
Entropy at 298.15 K (vibrations below 60 cm^-1 counted as 60): 410.9 J/(mol K)
Rotational constants (GHz): 2.283, 0.647, 0.558

O/C=C/[C@@H]1C[C@@H]1c1ccc(Cl)cc1, C11H11ClO

24
C11H11ClO
O -2.778 1.942 -2.239
C -1.472 1.575 -2.367
C -0.864 0.582 -1.717
C 0.561 0.262 -1.916
C 1.035 -1.167 -1.819
C 1.418 -0.188 -0.747
C 0.836 -0.289 0.620
C 0.669 -1.520 1.250
C 0.141 -1.608 2.534
C -0.226 -0.443 3.191
Cl -0.893 -0.539 4.788
C -0.070 0.799 2.589
C 0.459 0.867 1.308
H -3.198 1.370 -1.592
H -0.958 2.200 -3.083
H -1.423 -0.016 -1.004
H 1.065 0.882 -2.645
H 0.285 -1.903 -1.566
H 1.795 -1.506 -2.506
H 2.441 0.167 -0.775
H 0.958 -2.425 0.732
H 0.016 -2.563 3.020
H -0.367 1.693 3.118
H 0.570 1.829 0.826

Frequencies (harmonic, cm-1): 29, 38, 85, 126, 148, 200, 207, 287, 314, 351, 391, 416, 427, 466, 490, 516, 567, 641, 647, 734, 771, 825, 838, 843, 848, 878, 928, 954, 966, 984, 1007, 1035, 1066, 1076, 1118, 1120, 1123, 1128, 1174, 1194, 1200, 1242, 1255, 1300, 1324, 1340, 1357, 1400, 1427, 1443, 1497, 1534, 1615, 1646, 1726, 3138, 3142, 3146, 3165, 3184, 3186, 3204, 3211, 3212, 3231, 3826
Zero-point energy: 120.0 kcal/mol
Entropy at 298.15 K (vibrations below 60 cm^-1 counted as 60): 457.7 J/(mol K)
Rotational constants (GHz): 1.165, 0.349, 0.292

O/C=C\[C@@H]1C[C@H]1c1ccc(Cl)cc1, C11H11ClO

24
C11H11ClO
O -3.040 0.926 2.970
C -1.767 0.875 3.438
C -0.673 0.716 2.688
C -0.720 0.568 1.212
C -1.566 -0.527 0.583
C -0.066 -0.616 0.558
C 0.668 -0.450 -0.728
C 0.351 -1.232 -1.838
C 1.049 -1.101 -3.033
C 2.078 -0.174 -3.114
Cl 2.950 0.003 -4.600
C 2.416 0.619 -2.026
C 1.707 0.474 -0.839
H -3.006 0.806 2.015
H -1.730 0.977 4.512
H 0.285 0.711 3.189
H -0.665 1.483 0.632
H -2.061 -0.306 -0.352
H -2.094 -1.196 1.247
H 0.363 -1.333 1.247
H -0.455 -1.951 -1.768
H 0.799 -1.705 -3.893
H 3.217 1.338 -2.112
H 1.960 1.093 0.011

Frequencies (harmonic, cm-1): 16, 39, 71, 88, 140, 221, 224, 265, 317, 348, 415, 423, 459, 482, 523, 566, 640, 644, 715, 729, 747, 785, 842, 845, 858, 927, 946, 957, 967, 984, 988, 1036, 1056, 1075, 1108, 1118, 1119, 1120, 1153, 1193, 1211, 1235, 1250, 1297, 1319, 1325, 1364, 1415, 1426, 1452, 1498, 1536, 1615, 1647, 1706, 3127, 3135, 3144, 3182, 3183, 3186, 3210, 3212, 3222, 3230, 3786
Zero-point energy: 120.2 kcal/mol
Entropy at 298.15 K (vibrations below 60 cm^-1 counted as 60): 458.0 J/(mol K)
Rotational constants (GHz): 2.832, 0.243, 0.232

C#Cc1ccc(CCO)c(Br)c1[N+](=O)[O-], C10H8BrNO3

23
C10H8BrNO3
C 0.223 4.481 0.572
C 0.299 3.286 0.434
C 0.375 1.873 0.254
C 1.097 1.060 1.129
C 1.154 -0.310 0.925
C 0.502 -0.931 -0.144
C 0.557 -2.424 -0.286
C -0.646 -3.098 0.373
O -0.683 -2.875 1.772
C -0.226 -0.117 -1.017
Br -1.147 -0.849 -2.487
C -0.276 1.253 -0.811
N -1.039 2.098 -1.736
O -0.436 2.544 -2.698
O -2.211 2.290 -1.463
H 0.156 5.534 0.691
H 1.611 1.515 1.962
H 1.718 -0.928 1.609
H 0.589 -2.705 -1.339
H 1.463 -2.793 0.193
H -1.572 -2.765 -0.102
H -0.569 -4.176 0.244
H -0.939 -1.963 1.925

Frequencies (harmonic, cm-1): 40, 49, 57, 70, 106, 115, 138, 160, 169, 233, 270, 283, 306, 334, 376, 424, 433, 456, 502, 552, 570, 646, 658, 680, 688, 719, 776, 794, 843, 858, 882, 921, 976, 984, 1058, 1088, 1138, 1175, 1192, 1231, 1252, 1273, 1311, 1364, 1394, 1397, 1415, 1439, 1485, 1507, 1516, 1586, 1604, 1645, 2176, 3037, 3062, 3113, 3118, 3194, 3216, 3461, 3837
Zero-point energy: 102.0 kcal/mol
Entropy at 298.15 K (vibrations below 60 cm^-1 counted as 60): 517.6 J/(mol K)
Rotational constants (GHz): 0.630, 0.403, 0.272